**Proton affinities (calculated, gas phase, 298.15 K, machine-learned potential, ±1.9 kJ/mol)**

CC(C)(C)CC=NCO:

ion formed: atom, proton affinity (kJ/mol)
CC(C)(C)CC=[NH+]CO: N, 943.1
CC(C)(C)CC=NC[OH2+]: O, 801.5

CC(C)(C)CC=NCS:

CC(C)(C)CC=[NH+]CS: N, 939.2
CC(C)(C)CC=NC[SH2+]: S, 807.7

CC(C)CC=NCBr:

CC(C)CC=[NH+]CBr: N, 917.7

CC(C)CC=NCCN:

CC(C)CC=[NH+]CCN: N, 981.5
CC(C)CC=NCC[NH3+]: N, 957.2

CC(C)CC=NCCl:

CC(C)CC=[NH+]CCl: N, 916.4

CC(C)CC=NCF:

CC(C)CC=[NH+]CF: N, 903.4

CC(C)CC=NCN:

CC(C)CC=[NH+]CN: N, 963.8
CC(C)CC=NC[NH3+]: N, 919.8

CC(C)CC=NCO:

CC(C)CC=[NH+]CO: N, 939.3
CC(C)CC=NC[OH2+]: O, 798.0

CC(C)CC=NCS:

CC(C)CC=[NH+]CS: N, 935.8
CC(C)CC=NC[SH2+]: S, 806.9

CC(C)CN=CCBr:

CC(C)C[NH+]=CCBr: N, 934.6

CC(C)CN=CCC#N:

CC(C)C[NH+]=CCC#N: N, 910.8
CC(C)CN=CCC#[NH+]: N, 809.8

CC(C)CN=CCC=O:

CC(C)C[NH+]=CCC=O: N, 954.5